Conformers of C#CCCC(=O)/N=C/Br, computed (isolated molecules, atoms numbered as in the SMILES, hydrogens last, machine-learned potential, ±0.4 kJ/mol)

conformer	shape	relative energy (kJ/mol)
1	C2-C3-C4-C5 57°; C3-C4-C5-O6 -139°; C4-C5-N7-C8 -123°	0.0
2	C2-C3-C4-C5 -69°; C3-C4-C5-O6 -22°; C4-C5-N7-C8 -131°	2.1
3	C2-C3-C4-C5 -69°; C3-C4-C5-O6 -25°; C4-C5-N7-C8 -131°	2.1
4	C2-C3-C4-C5 -180°; C3-C4-C5-O6 0°; C4-C5-N7-C8 180°	5.7
5	C2-C3-C4-C5 180°; C3-C4-C5-O6 -103°; C4-C5-N7-C8 137°	6.4